**Conformers (computed, gas phase, atoms numbered as in the SMILES, hydrogens last, ±0.4 kJ/mol)**

**CS/C=C(\C)c1ccc(N)cc1**

| conformer | shape | relative energy (kJ/mol) |
| --- | --- | --- |
| 1 | C1-S2-C3-C4 164°; C3-C4-C6-C7 30°; C8-C9-N10-H22 -28° | 0.00 |
| 2 | C1-S2-C3-C4 151°; C3-C4-C6-C7 -38°; C8-C9-N10-H22 -27° | 0.90 |
| 3 | C1-S2-C3-C4 159°; C3-C4-C6-C7 150°; C8-C9-N10-H22 156° | 0.90 |
| 4 | C1-S2-C3-C4 150°; C3-C4-C6-C7 146°; C8-C9-N10-H22 -157° | 0.97 |

**OCCc1cncc(Sc2ccccc2)c1**

| conformer | shape | relative energy (kJ/mol) |
| --- | --- | --- |
| 1 | H17-O1-C2-C3 65°; O1-C2-C3-C4 -65°; C2-C3-C4-C5 -94°; C7-C8-S9-C10 136°; C8-S9-C10-C11 129° | 0.00 |
| 2 | H17-O1-C2-C3 -66°; O1-C2-C3-C4 63°; C2-C3-C4-C5 87°; C7-C8-S9-C10 141°; C8-S9-C10-C11 133° | 1.87 |
| 3 | H17-O1-C2-C3 62°; O1-C2-C3-C4 -63°; C2-C3-C4-C5 99°; C7-C8-S9-C10 44°; C8-S9-C10-C11 -135° | 3.28 |
| 4 | H17-O1-C2-C3 60°; O1-C2-C3-C4 -63°; C2-C3-C4-C5 96°; C7-C8-S9-C10 -38°; C8-S9-C10-C11 127° | 3.40 |
| 5 | H17-O1-C2-C3 179°; O1-C2-C3-C4 180°; C2-C3-C4-C5 89°; C7-C8-S9-C10 137°; C8-S9-C10-C11 137° | 5.42 |

**O=C(NC1CCCCC1)c1ncc2c(n1)CC2**

| conformer | shape | relative energy (kJ/mol) |
| --- | --- | --- |
| 1 | O1-C2-N3-C4 2°; C2-N3-C4-C5 -159°; O1-C2-C10-N11 180°; N3 on C4 equatorial | 0.00 |
| 2 | O1-C2-N3-C4 -3°; C2-N3-C4-C5 156°; O1-C2-C10-N11 -4°; N3 on C4 equatorial | 1.46 |
| 3 | O1-C2-N3-C4 3°; C2-N3-C4-C5 -159°; O1-C2-C10-N11 -174°; N3 on C4 axial | 2.89 |
| 4 | O1-C2-N3-C4 2°; C2-N3-C4-C5 -159°; O1-C2-C10-N11 5°; N3 on C4 axial | 4.33 |
| 5 | O1-C2-N3-C4 0°; C2-N3-C4-C5 63°; O1-C2-C10-N11 0°; N3 on C4 equatorial; hydrogen bond N3-H···N15 2.13 Å | 7.87 |

**CS(=O)(=O)COC(=O)NCBr**

| conformer | shape | relative energy (kJ/mol) |
| --- | --- | --- |
| 1 | C1-S2-C5-O6 -67°; S2-C5-O6-C7 96°; C5-O6-C7-O8 3°; O6-C7-N9-C10 166°; C7-N9-C10-Br11 -79° | 0.00 |
| 2 | C1-S2-C5-O6 70°; S2-C5-O6-C7 -96°; C5-O6-C7-O8 0°; O6-C7-N9-C10 168°; C7-N9-C10-Br11 -84° | 2.52 |
| 3 | C1-S2-C5-O6 77°; S2-C5-O6-C7 -94°; C5-O6-C7-O8 0°; O6-C7-N9-C10 13°; C7-N9-C10-Br11 78° | 6.37 |
| 4 | C1-S2-C5-O6 -64°; S2-C5-O6-C7 157°; C5-O6-C7-O8 2°; O6-C7-N9-C10 16°; C7-N9-C10-Br11 75° | 8.00 |
| 5 | C1-S2-C5-O6 60°; S2-C5-O6-C7 97°; C5-O6-C7-O8 9°; O6-C7-N9-C10 13°; C7-N9-C10-Br11 76° | 8.57 |

**O=[N+]([O-])c1ccc([C@@H](O)CBr)cc1**

| conformer | shape | relative energy (kJ/mol) |
| --- | --- | --- |
| 1 | O1-N2-C4-C5 179°; C6-C7-C8-O9 -23°; C7-C8-O9-H17 174°; C7-C8-C10-Br11 179° | 0.00 |
| 2 | O1-N2-C4-C5 -180°; C6-C7-C8-O9 173°; C7-C8-O9-H17 79°; C7-C8-C10-Br11 -67° | 4.93 |
| 3 | O1-N2-C4-C5 -1°; C6-C7-C8-O9 137°; C7-C8-O9-H17 -56°; C7-C8-C10-Br11 65° | 7.15 |
| 4 | O1-N2-C4-C5 178°; C6-C7-C8-O9 -39°; C7-C8-O9-H17 -173°; C7-C8-C10-Br11 68° | 10.56 |
| 5 | O1-N2-C4-C5 -179°; C6-C7-C8-O9 153°; C7-C8-O9-H17 -58°; C7-C8-C10-Br11 -61° | 10.99 |

**CC(C)(C)NC(=O)c1ncon1**

| conformer | shape | relative energy (kJ/mol) |
| --- | --- | --- |
| 1 | C1-C2-N5-C6 61°; C2-N5-C6-O7 0°; N5-C6-C8-N9 0°; hydrogen bond N5-H···N9 2.24 Å | 0.00 |
| 2 | C1-C2-N5-C6 180°; C2-N5-C6-O7 0°; N5-C6-C8-N9 179° | 2.47 |